# Bond lengths and angles, computed (gas phase, atoms numbered as in the SMILES, hydrogens last)

## C#CCc1ccc(CC#N)s1

bond	length (Å)
C1#C2	1.204
C2-C3	1.460
C3-C4	1.504
C4:C5	1.363
C5:C6	1.425
C6:C7	1.363
C7-C8	1.500
C8-C9	1.467
C9#N10	1.156
C7:S11	1.722
S11:C4	1.724

angle	value (degrees)
C1-C2-C3	179.6
C2-C3-C4	112.4
C3-C4-C5	128.9
C3-C4-S11	119.9
C5-C4-S11	111.1
C4-C5-C6	112.7
C5-C6-C7	112.9
C6-C7-C8	127.2
C6-C7-S11	111.1
C8-C7-S11	121.7
C7-C8-C9	113.1
C8-C9-N10	179.6
C7-S11-C4	92.1

## C#CCC/C=C/[Si](C)(C)C

bond	length (Å)
C1#C2	1.206
C2-C3	1.462
C3-C4	1.536
C4-C5	1.497
C5=C6	1.340
C6-Si7	1.862
Si7-C8	1.870
Si7-C9	1.869
Si7-C10	1.867

angle	value (degrees)
C1-C2-C3	178.6
C2-C3-C4	112.5
C3-C4-C5	112.3
C4-C5-C6	125.1
C5-C6-Si7	124.1
C6-Si7-C8	109.3
C6-Si7-C9	109.2
C6-Si7-C10	109.4
C8-Si7-C9	109.0
C8-Si7-C10	109.9
C9-Si7-C10	110.1

## O=C(Nc1ccc[nH]1)c1ccc(C(F)(F)F)cc1[N+](=O)[O-]

bond	length (Å)
O1=C2	1.227
C2-N3	1.345
N3-C4	1.397
C4:C5	1.375
C5:C6	1.421
C6:C7	1.373
C7:N8	1.371
C2-C9	1.511
C9:C10	1.399
C10:C11	1.384
C11:C12	1.390
C12-C13	1.503
C13-F14	1.338
C13-F15	1.334
C13-F16	1.334
C12:C17	1.384
C17:C18	1.387
C18-N19	1.471
N19=O20	1.229
N19-O21	1.215
N8:C4	1.361
C18:C9	1.396

angle	value (degrees)
O1-C2-N3	123.8
O1-C2-C9	118.3
N3-C2-C9	117.9
C2-N3-C4	125.1
N3-C4-C5	128.3
N3-C4-N8	122.5
C5-C4-N8	109.2
C4-C5-C6	106.2
C5-C6-C7	107.7
C6-C7-N8	108.1
C7-N8-C4	108.8
C2-C9-C10	114.1
C2-C9-C18	129.2
C10-C9-C18	116.5

## CS[C@H]1[C@H](SCC(=O)Nc2nnccc2O)CCN[C@H]1C(N)=O

bond	length (Å)
C1-S2	1.801
S2-C3	1.818
C3-C4	1.531
C4-S5	1.823
S5-C6	1.803
C6-C7	1.519
C7=O8	1.229
C7-N9	1.347
N9-C10	1.411
C10:N11	1.328
N11:N12	1.325
N12:C13	1.331
C13:C14	1.388
C14:C15	1.383
C15-O16	1.332
C4-C17	1.531
C17-C18	1.518
C18-N19	1.462
N19-C20	1.456
C20-C21	1.549
C21-N22	1.351
C21=O23	1.218
C20-C3	1.540
C15:C10	1.410

angle	value (degrees)
C1-S2-C3	100.2
S2-C3-C4	111.4
S2-C3-C20	115.5
C4-C3-C20	110.2
C3-C4-S5	113.8
C3-C4-C17	109.2
S5-C4-C17	107.2
C4-S5-C6	101.5
S5-C6-C7	115.5
C6-C7-O8	119.6
C6-C7-N9	115.5
O8-C7-N9	124.9
C7-N9-C10	129.9
N9-C10-N11	111.1

## CS[C@H]1[C@@H](SCC(=O)Nc2nnccc2O)CCN[C@@H]1C(N)=O

bond	length (Å)
C1-S2	1.801
S2-C3	1.820
C3-C4	1.527
C4-S5	1.818
S5-C6	1.812
C6-C7	1.516
C7=O8	1.229
C7-N9	1.347
N9-C10	1.413
C10:N11	1.329
N11:N12	1.324
N12:C13	1.331
C13:C14	1.386
C14:C15	1.383
C15-O16	1.330
C4-C17	1.524
C17-C18	1.527
C18-N19	1.465
N19-C20	1.458
C20-C21	1.534
C21-N22	1.349
C21=O23	1.218
C20-C3	1.536
C15:C10	1.412

angle	value (degrees)
C1-S2-C3	98.4
S2-C3-C4	110.6
S2-C3-C20	110.5
C4-C3-C20	109.7
C3-C4-S5	109.5
C3-C4-C17	111.0
S5-C4-C17	112.8
C4-S5-C6	98.9
S5-C6-C7	113.4
C6-C7-O8	119.2
C6-C7-N9	115.6
O8-C7-N9	125.2
C7-N9-C10	131.3
N9-C10-N11	110.4

## C=C[C@H](O/C=C/c1ccc(OC)cc1)C(C)=O

bond	length (Å)
C1=C2	1.330
C2-C3	1.498
C3-O4	1.419
O4-C5	1.360
C5=C6	1.339
C6-C7	1.468
C7:C8	1.403
C8:C9	1.381
C9:C10	1.397
C10-O11	1.360
O11-C12	1.414
C10:C13	1.390
C13:C14	1.394
C3-C15	1.536
C15-C16	1.502
C15=O17	1.209
C14:C7	1.392

angle	value (degrees)
C1-C2-C3	123.2
C2-C3-O4	106.8
C2-C3-C15	108.9
O4-C3-C15	112.1
C3-O4-C5	116.6
O4-C5-C6	127.6
C5-C6-C7	123.3
C6-C7-C8	123.0
C6-C7-C14	119.4
C8-C7-C14	117.5
C7-C8-C9	121.2
C8-C9-C10	120.3
C9-C10-O11	115.8
C9-C10-C13	119.5